# Isomers (calculated, gas phase, 298.15 K, ±0.012 eV)

## C16H18

isomer                               enthalpy above the lowest of these (eV)
C#C[C@@H](C=C)C[C@@H](C=C)Cc1ccccc1  0.000
C#C[C@@H](C=C)C[C@H](C=C)Cc1ccccc1   0.012

## C13H16F3N3O3

isomer                                                    enthalpy above the lowest of these (eV)
COc1cnc(O)c(NC(=O)[C@@H]2[C@H](N(C)C)[C@H]2C(F)(F)F)c1    0.000
COc1cnc(O)c(NC(=O)[C@@H]2[C@@H](N(C)C)[C@H]2C(F)(F)F)c1   0.128
COc1cnc(O)c(NC(=O)[C@@H]2[C@@H](N(C)C)[C@@H]2C(F)(F)F)c1  0.185
COc1cnc(O)c(NC(=O)[C@@H]2[C@H](N(C)C)[C@@H]2C(F)(F)F)c1   0.265

## C7H7BrFN

isomer                enthalpy above the lowest of these (eV)
Fc1cccc(NCBr)c1       0.000
FCNc1cccc(Br)c1       0.020
F[C@@H](CBr)c1ccncc1  0.187

## C13H26N4OS

isomer                                          enthalpy above the lowest of these (eV)
CN[C@@]1(NC(=O)[C@@H]2CSC[C@@H](N(C)C)C2)CCNC1  0.000
CN[C@@]1(NC(=O)[C@@H]2CSC[C@H](N(C)C)C2)CCNC1   0.021
CN[C@@]1(NC(=O)[C@H]2CSC[C@@H](N(C)C)C2)CCNC1   0.095

## C8H12O3S2

isomer                          enthalpy above the lowest of these (eV)
CO[C@@](O)(C[S@@](C)=O)c1cccs1  0.000
CO[C@@](O)(C[S@](C)=O)c1cccs1   0.020

## C5H11FN4OSSi

isomer                              enthalpy above the lowest of these (eV)
C[Si@@](CF)(c1nnc[nH]1)[C@H](S)NO   0.000
C[Si@@](CF)(c1nnc[nH]1)[C@@H](S)NO  0.143